Calculated bonds broken and formed (gas phase, 298.15 K, bond dissociation enthalpies in kcal/mol, ±0.5 kcal/mol):

NC(=O)C(O)C=CC(F)(F)F + F (hydrogen fluoride) -> NF + O=CC(O)C=CC(F)(F)F
Broken: N-C in NC(=O)C(O)C=CC(F)(F)F 102.0, F-H in F (hydrogen fluoride) 136.3
Formed: N-F in NF 69.7, C-H in O=CC(O)C=CC(F)(F)F 92.1
ΔH = 238.3 - 161.8 = 76.5 kcal/mol

O=[N+]([O-])c1nc(F)cs1 + O (water) -> Oc1nc(F)cs1 + O=[NH+][O-]
Broken: C-N in O=[N+]([O-])c1nc(F)cs1 65.5, O-H in O (water) 118.6
Formed: C-O in Oc1nc(F)cs1 114.3, N-H in O=[NH+][O-] 70.4
ΔH = 184.1 - 184.7 = -0.6 kcal/mol

Sc1cccc(CCCl)c1 + OO (hydrogen peroxide) -> Oc1cc(S)cc(CCCl)c1 + O (water)
Broken: C-H in Sc1cccc(CCCl)c1 112.7, O-O in OO (hydrogen peroxide) 50.1
Formed: C-O in Oc1cc(S)cc(CCCl)c1 111.5, H-O in O (water) 118.6
ΔH = 162.8 - 230.1 = -67.3 kcal/mol